## Deprotonation enthalpies of COC(O)(CCC(=O)O)c1ccc(F)cc1 (calculated, isolated molecules, 298.15 K, from a machine-learned potential, ±0.03 eV)

ion formed                       atom  deprotonation enthalpy (eV)
COC(O)(CCC(=O)[O-])c1ccc(F)cc1   O     14.248
COC(O)(C[CH-]C(=O)O)c1ccc(F)cc1  C     15.319